Conformers (calculated, gas phase, atoms numbered as in the SMILES, hydrogens last, from a machine-learned potential, ±0.004 eV)

CCCOCOCC(=O)O:

| conformer | shape | ΔE (eV) |
| --- | --- | --- |
| 1 | C1-C2-C3-O4 -62°; C2-C3-O4-C5 179°; C3-O4-C5-O6 68°; O4-C5-O6-C7 66°; C5-O6-C7-C8 78° | 0.000 |
| 2 | C1-C2-C3-O4 179°; C2-C3-O4-C5 -179°; C3-O4-C5-O6 -70°; O4-C5-O6-C7 -64°; C5-O6-C7-C8 178°; hydrogen bond O10-H···O6 1.92 Å | 0.028 |
| 3 | C1-C2-C3-O4 -66°; C2-C3-O4-C5 -173°; C3-O4-C5-O6 -77°; O4-C5-O6-C7 -68°; C5-O6-C7-C8 80° | 0.032 |
| 4 | C1-C2-C3-O4 -62°; C2-C3-O4-C5 -179°; C3-O4-C5-O6 75°; O4-C5-O6-C7 84°; C5-O6-C7-C8 -90°; hydrogen bond O10-H···O4 1.75 Å | 0.034 |
| 5 | C1-C2-C3-O4 -61°; C2-C3-O4-C5 -83°; C3-O4-C5-O6 -72°; O4-C5-O6-C7 -64°; C5-O6-C7-C8 180°; hydrogen bond O10-H···O6 1.92 Å | 0.069 |

CCCOCOCC(C)C:

| conformer | shape | ΔE (eV) |
| --- | --- | --- |
| 1 | C1-C2-C3-O4 64°; C2-C3-O4-C5 -178°; C3-O4-C5-O6 66°; O4-C5-O6-C7 65°; C5-O6-C7-C8 -176° | 0.000 |
| 2 | C1-C2-C3-O4 62°; C2-C3-O4-C5 -179°; C3-O4-C5-O6 -66°; O4-C5-O6-C7 -68°; C5-O6-C7-C8 177° | 0.011 |
| 3 | C1-C2-C3-O4 179°; C2-C3-O4-C5 -180°; C3-O4-C5-O6 -67°; O4-C5-O6-C7 -66°; C5-O6-C7-C8 -179° | 0.025 |
| 4 | C1-C2-C3-O4 -177°; C2-C3-O4-C5 -176°; C3-O4-C5-O6 69°; O4-C5-O6-C7 68°; C5-O6-C7-C8 -98° | 0.048 |
| 5 | C1-C2-C3-O4 61°; C2-C3-O4-C5 97°; C3-O4-C5-O6 -68°; O4-C5-O6-C7 -68°; C5-O6-C7-C8 177° | 0.050 |

CCCOCOCCCl:

| conformer | shape | ΔE (eV) |
| --- | --- | --- |
| 1 | C1-C2-C3-O4 -63°; C2-C3-O4-C5 175°; C3-O4-C5-O6 -68°; O4-C5-O6-C7 -64°; C5-O6-C7-C8 -177° | 0.000 |
| 2 | C1-C2-C3-O4 64°; C2-C3-O4-C5 175°; C3-O4-C5-O6 71°; O4-C5-O6-C7 71°; C5-O6-C7-C8 -92° | 0.003 |
| 3 | C1-C2-C3-O4 -178°; C2-C3-O4-C5 178°; C3-O4-C5-O6 66°; O4-C5-O6-C7 65°; C5-O6-C7-C8 -171° | 0.009 |
| 4 | C1-C2-C3-O4 62°; C2-C3-O4-C5 -180°; C3-O4-C5-O6 -69°; O4-C5-O6-C7 -67°; C5-O6-C7-C8 178° | 0.010 |
| 5 | C1-C2-C3-O4 -177°; C2-C3-O4-C5 -86°; C3-O4-C5-O6 -72°; O4-C5-O6-C7 -67°; C5-O6-C7-C8 -180° | 0.057 |